Computed interaction energies (isolated molecules, molecules kept rigid in the shapes that they have in contact, zero with the same shapes far apart, machine-learned potential, ±0.4 kJ/mol)

N[C@@H]([SiH3])C(=O)O and CC, C···C

distance (Å)	interaction energy (kJ/mol)
3.06	-4.1
3.26	-9.6
3.46	-10.8
3.66	-10.1
3.86	-8.7
4.16	-6.5
4.46	-4.6
4.96	-2.6
5.46	-1.5
6.46	-0.6
7.46	-0.3
9.46	-0.1

O=[N+]([O-])/C=C/Br and c1ccoc1, Br···C

distance (Å)	interaction energy (kJ/mol)
3.36	-11.7
3.56	-20.3
3.76	-22.3
3.96	-21.1
4.16	-18.6
4.46	-14.5
4.76	-10.8
5.26	-6.5
5.76	-3.9
6.76	-1.6
7.76	-0.8
9.76	-0.2

C=CC[P@@H]CCl and C1CO1, Cl···C

distance (Å)	interaction energy (kJ/mol)
3.25	-8.6
3.45	-17.3
3.65	-19.3
3.85	-18.2
4.05	-15.9
4.35	-12.2
4.65	-9.1
5.15	-5.4
5.65	-3.3
6.65	-1.3
7.65	-0.6
9.65	-0.2

C[C@@H](O)[C@@H]1CO1 and ClC(Cl)Cl, O···H

distance (Å)	interaction energy (kJ/mol)
1.66	-8.7
1.86	-20.9
2.06	-23.6
2.26	-22.1
2.46	-19.3
2.76	-14.7
3.06	-10.9
3.56	-6.7
4.06	-4.2
5.06	-1.9
6.06	-1.0
8.06	-0.4